Geometry of CC(O)=C=O, C3H4O2, computed (gas phase, Å, at the energy minimum)

Rotational constants (GHz): 9.087, 3.950, 2.824

9
CC(O)=C=O C3H4O2
C 0.046 -0.333 0.246
O -1.827 -1.970 0.206
C -0.062 1.013 -0.388
H -1.034 1.141 -0.862
H 0.706 1.148 -1.151
C -0.941 -1.211 0.226
H 1.870 -0.928 0.375
H 0.062 1.794 0.363
O 1.181 -0.655 0.986